Effects of one substituent, computed (gas phase, 298.15 K, machine-learned potential, ±2 kJ/mol)

**Bond dissociation enthalpy**

substituent: molecule; product; bond dissociation enthalpy (kJ/mol)
- aminomethyl: CCC(=O)NCCN; [CH2]C + NCCN[C]=O; 363.6
- tert-butyl: CCC(=O)NCC(C)(C)C; [CH2]C + CC(C)(C)CN[C]=O; 364.1
- isopropyl: CCC(=O)NCC(C)C; [CH2]C + CC(C)CN[C]=O; 364.3
- methoxy: CCC(=O)NCOC; [CH2]C + COCN[C]=O; 365.2
- ethynyl: C#CCNC(=O)CC; C#CCN[C]=O + [CH2]C; 366.6
- carbamoyl: CCC(=O)NCC(N)=O; [CH2]C + NC(=O)CN[C]=O; 371.1
- hydroxy: CCC(=O)NCO; [CH2]C + O=[C]NCO; 371.2
- methylsulfonyl: CCC(=O)NCS(C)(=O)=O; [CH2]C + CS(=O)(=O)CN[C]=O; 374.5

- ethynyl: C#Cc1cocc1N(C)C; C#Cc1co[c]c1N(C)C + [H]; 489.0
- acetyl: CC(=O)c1cocc1N(C)C; CC(=O)c1co[c]c1N(C)C + [H]; 490.3
- fluoro: CN(C)c1cocc1F; CN(C)c1[c]occ1F + [H]; 493.1
- chloro: CN(C)c1cocc1Cl; CN(C)c1[c]occ1Cl + [H]; 493.9
- methylthio: CSc1cocc1N(C)C; CSc1co[c]c1N(C)C + [H]; 494.6
- dimethylamino: CN(C)c1cocc1N(C)C; CN(C)c1[c]occ1N(C)C + [H]; 497.0
- cyclopropyl: CN(C)c1cocc1C1CC1; CN(C)c1[c]occ1C1CC1 + [H]; 497.6
- hydroxymethyl: CN(C)c1cocc1CO; CN(C)c1[c]occ1CO + [H]; 498.4

**Deprotonation enthalpy**

substituent: molecule; product; deprotonation enthalpy (kJ/mol)
- acetyl: CC(=O)C(O)C(=O)OCC(C)C; CC(=O)[C-](O)C(=O)OCC(C)C; 1423.1
- vinyl: C=CC(O)C(=O)OCC(C)C; C=C[C-](O)C(=O)OCC(C)C; 1476.8
- trifluoromethyl: CC(C)COC(=O)C(O)C(F)(F)F; CC(C)COC(=O)[C-](O)C(F)(F)F; 1484.3
- acetamido: CC(=O)NC(O)C(=O)OCC(C)C; CC(=O)N[C-](O)C(=O)OCC(C)C; 1508.6
- mercapto: CC(C)COC(=O)C(O)S; CC(C)COC(=O)[C-](O)S; 1511.8
- aminomethyl: CC(C)COC(=O)C(O)CN; CC(C)COC(=O)[C-](O)CN; 1532.1
- chloro: CC(C)COC(=O)C(O)Cl; CC(C)COC(=O)[C-](O)Cl; 1546.0
- ethyl: CCC(O)C(=O)OCC(C)C; CC[C-](O)C(=O)OCC(C)C; 1547.2